## Electron affinities of radicals (computed, gas phase, 298.15 K, ±0.5 kcal/mol)

radical: anion, electron affinity (kcal/mol)
C1CC2CC[N]CC2C1: C1CC2CC[N-]CC2C1, 20.1